**Electron affinities of radicals (computed, isolated molecules, 298.15 K, ±2 kJ/mol)**

radical: anion, electron affinity (kJ/mol)
CC(=O)OCC(N)C[NH]: CC(=O)OCC(N)C[NH-], 114
CC(=O)OCC([NH])CN: CC(=O)OCC([NH-])CN, 134
[CH2]C(=O)OCC(N)CN: [CH2-]C(=O)OCC(N)CN, 194